## Conformers, computed (gas phase, atoms numbered as in the SMILES, hydrogens last, machine-learned potential, ±0.4 kJ/mol)

### O[C@](Cl)(c1cnc(C(F)(F)F)o1)C(F)(F)F

conformer	shape	energy above the lowest (kJ/mol)
1	H17-O1-C2-Cl3 -60°; O1-C2-C4-C5 -2°; N6-C7-C8-F9 -120°; O1-C2-C13-F14 -55°	0.0
2	H17-O1-C2-Cl3 71°; O1-C2-C4-C5 -134°; N6-C7-C8-F9 -119°; O1-C2-C13-F14 -179°	6.2
3	H17-O1-C2-Cl3 72°; O1-C2-C4-C5 141°; N6-C7-C8-F9 -115°; O1-C2-C13-F14 63°	6.4
4	H17-O1-C2-Cl3 145°; O1-C2-C4-C5 146°; N6-C7-C8-F9 -115°; O1-C2-C13-F14 -178°	11.3
5	H17-O1-C2-Cl3 157°; O1-C2-C4-C5 137°; N6-C7-C8-F9 116°; O1-C2-C13-F14 62°	11.4

### OC(F)(F)/C(=N/c1ccco1)c1nccc2cnccc12

conformer	shape	energy above the lowest (kJ/mol)
1	H22-O1-C2-F3 -160°; O1-C2-C5-N6 -115°; C5-N6-C7-C8 162°; C2-C5-C12-N13 -52°; hydrogen bond O1-H···N13 1.91 Å	0.0
2	H22-O1-C2-F3 -119°; O1-C2-C5-N6 -3°; C5-N6-C7-C8 178°; C2-C5-C12-N13 -85°; hydrogen bond O1-H···N6 1.96 Å	2.2
3	H22-O1-C2-F3 -161°; O1-C2-C5-N6 -113°; C5-N6-C7-C8 -37°; C2-C5-C12-N13 -53°; hydrogen bond O1-H···N13 1.93 Å	6.9

### OC(F)(F)c1c(F)ccc2nccnc12

conformer	shape	energy above the lowest (kJ/mol)
1	H16-O1-C2-F3 -132°; O1-C2-C5-C6 -175°; hydrogen bond O1-H···N14 1.73 Å	0.0
2	H16-O1-C2-F3 -53°; O1-C2-C5-C6 -112°	22.7

### O[C@](F)(c1ccoc1)[C@]12CCSC[C@H]1CSN2

conformer	shape	energy above the lowest (kJ/mol)
1	H18-O1-C2-F3 -74°; O1-C2-C4-C5 155°; O1-C2-C9-C10 -163°	0.0
2	H18-O1-C2-F3 73°; O1-C2-C4-C5 -37°; O1-C2-C9-C10 72°; C2 on C9 axial; N17 on C9 equatorial; C15 on C14 axial	3.4
3	H18-O1-C2-F3 82°; O1-C2-C4-C5 -56°; O1-C2-C9-C10 -48°; C2 on C9 axial; N17 on C9 equatorial; C15 on C14 axial	7.8
4	H18-O1-C2-F3 87°; O1-C2-C4-C5 122°; O1-C2-C9-C10 -49°; C2 on C9 axial; N17 on C9 equatorial; C15 on C14 axial	8.6
5	H18-O1-C2-F3 -78°; O1-C2-C4-C5 154°; O1-C2-C9-C10 -171°	15.2

### O[C@](F)(c1ccoc1)[C@@]12CCSC[C@@H]1CSN2

conformer	shape	energy above the lowest (kJ/mol)
1	H18-O1-C2-F3 -84°; O1-C2-C4-C5 157°; O1-C2-C9-C10 74°	0.0
2	H18-O1-C2-F3 -84°; O1-C2-C4-C5 -33°; O1-C2-C9-C10 75°	1.0
3	H18-O1-C2-F3 67°; O1-C2-C4-C5 159°; O1-C2-C9-C10 -66°	3.9
4	H18-O1-C2-F3 -157°; O1-C2-C4-C5 -56°; O1-C2-C9-C10 168°; C2 on C9 axial; N17 on C9 equatorial; C15 on C14 axial	6.5

### O[C@H](F)C[C@H]1[C@H](O)CC[C@H]1Cl

conformer	shape	energy above the lowest (kJ/mol)
1	H12-O1-C2-F3 60°; O1-C2-C4-C5 42°; C2-C4-C5-C6 53°; C5-C6-O7-H18 156°; hydrogen bond O1-H···O7 1.90 Å	0.0
2	H12-O1-C2-F3 -58°; O1-C2-C4-C5 -69°; C2-C4-C5-C6 75°; C5-C6-O7-H18 69°; hydrogen bond O7-H···O1 2.02 Å	5.0
3	H12-O1-C2-F3 57°; O1-C2-C4-C5 40°; C2-C4-C5-C6 50°; C5-C6-O7-H18 -77°; hydrogen bond O1-H···O7 1.89 Å	10.1
4	H12-O1-C2-F3 -69°; O1-C2-C4-C5 57°; C2-C4-C5-C6 164°; C5-C6-O7-H18 72°	13.4
5	H12-O1-C2-F3 -173°; O1-C2-C4-C5 -68°; C2-C4-C5-C6 73°; C5-C6-O7-H18 -179°; hydrogen bond O1-H···O7 1.89 Å	13.9